Conformers, computed (gas phase, atoms numbered as in the SMILES, hydrogens last, ±0.004 eV)

**CP(C)/C=C\[C@H]1C[C@H]1CO**

conformer,shape,relative energy (eV)
1,C1-P2-C4-C5 76°; C4-C5-C6-C7 167°; C7-C8-C9-O10 145°; C8-C9-O10-H25 -58°,0.000
2,C1-P2-C4-C5 179°; C4-C5-C6-C7 -153°; C7-C8-C9-O10 165°; C8-C9-O10-H25 -50°,0.025
3,C1-P2-C4-C5 174°; C4-C5-C6-C7 170°; C7-C8-C9-O10 -88°; C8-C9-O10-H25 52°,0.070
4,C1-P2-C4-C5 -103°; C4-C5-C6-C7 -148°; C7-C8-C9-O10 25°; C8-C9-O10-H25 74°,0.124

**CP(C)/C=C/[C@H]1C[C@H]1Cc1ccccc1**

conformer,shape,relative energy (eV)
1,C1-P2-C4-C5 -123°; C4-C5-C6-C7 155°; C7-C8-C9-C10 141°; C8-C9-C10-C11 54°,0.000
2,C1-P2-C4-C5 -16°; C4-C5-C6-C7 154°; C7-C8-C9-C10 137°; C8-C9-C10-C11 -158°,0.016
3,C1-P2-C4-C5 -135°; C4-C5-C6-C7 7°; C7-C8-C9-C10 158°; C8-C9-C10-C11 -99°,0.023
4,C1-P2-C4-C5 -128°; C4-C5-C6-C7 148°; C7-C8-C9-C10 -90°; C8-C9-C10-C11 -85°,0.029
5,C1-P2-C4-C5 18°; C4-C5-C6-C7 18°; C7-C8-C9-C10 -82°; C8-C9-C10-C11 96°,0.080